# Deprotonation enthalpies, calculated (isolated molecules, 298.15 K, machine-learned potential, ±0.5 kcal/mol)

## CC(=O)C=CCCN

ion formed,atom,deprotonation enthalpy (kcal/mol)
[CH2-]C(=O)C=CCCN,C,359.7
CC(=O)C=CCC[NH-],N,385.2

## NC(=O)c1cocc1CO

ion formed,atom,deprotonation enthalpy (kcal/mol)
[NH-]C(=O)c1cocc1CO,N,345.4

## CC(=O)N1CCCC1

ion formed,atom,deprotonation enthalpy (kcal/mol)
[CH2-]C(=O)N1CCCC1,C,378.1

## CN(C)N1CCN(C(=O)O)CC1

ion formed,atom,deprotonation enthalpy (kcal/mol)
CN(C)N1CCN(C(=O)[O-])CC1,O,343.6